## Calculated electron affinities of radicals (gas phase, 298.15 K, from a machine-learned potential, ±0.6 kcal/mol)

radical,anion,electron affinity (kcal/mol)
[CH2]C(=O)Nc1ccc(NC(C)=O)[nH]1,[CH2-]C(=O)Nc1ccc(NC(C)=O)[nH]1,52.3
CC(=O)[N]c1ccc(NC(C)=O)[nH]1,CC(=O)[N-]c1ccc(NC(C)=O)[nH]1,51.7
CC(=O)NC1=CC=C(NC(C)=O)[N]1,CC(=O)Nc1ccc(NC(C)=O)[n-]1,48.8